Calculated positions (Å), relaxed molecules. Atoms in the order of the SMILES, hydrogens last

atom x y z
O1 0.328 -2.900 1.023
C2 -0.590 -2.168 0.250
C3 -0.735 -0.736 0.732
O4 0.509 -0.076 0.522
C5 0.615 1.222 0.948
C6 1.868 1.811 0.785
C7 2.066 3.124 1.178
C8 1.022 3.857 1.739
C9 -0.218 3.261 1.899
C10 -0.435 1.940 1.507
C11 -0.211 -2.274 -1.226
O12 1.068 -1.832 -1.494
O13 -1.198 -1.497 -1.930
C14 -1.542 -1.945 -3.149
F15 -2.139 -3.143 -3.089
F16 -0.503 -2.075 -3.969
F17 -2.394 -1.085 -3.678
H18 1.209 -2.583 0.803
H19 -1.561 -2.649 0.378
H20 -0.972 -0.749 1.797
H21 -1.529 -0.230 0.182
H22 2.669 1.229 0.351
H23 3.039 3.576 1.047
H24 1.178 4.881 2.046
H25 -1.036 3.818 2.334
H26 -1.410 1.499 1.637
H27 -0.265 -3.310 -1.550
H28 1.166 -0.967 -1.077

Bonds of each atom but hydrogen, with their lengths:
O1: C2 1.406, H18 0.962
C2: O1 1.406, C3 1.518, C11 1.528, H19 1.091
C3: C2 1.518, O4 1.424, H20 1.091, H21 1.090
O4: C3 1.424, C5 1.370
C5: O4 1.370, C6 1.394, C10 1.389
C6: C5 1.394, C7 1.385, H22 1.081
C7: C6 1.385, C8 1.394, H23 1.081
C8: C7 1.394, C9 1.385, H24 1.080
C9: C8 1.385, C10 1.395, H25 1.081
C10: C5 1.389, C9 1.395, H26 1.078
C11: C2 1.528, O12 1.380, O13 1.440, H27 1.087
O12: C11 1.380, H28 0.965
O13: C11 1.440, C14 1.344
C14: O13 1.344, F15 1.340, F16 1.330, F17 1.321
F15: C14 1.340
F16: C14 1.330
F17: C14 1.321

Aromatic bonds: C5:C6, C5:C10, C6:C7, C7:C8, C8:C9, C9:C10

C2 [C@@H]: H19, C3, C11 clockwise seen from O1
C11 [C@H]: H27, O12, O13 anticlockwise seen from C2

SMILES: O[C@@H](COc1ccccc1)[C@H](O)OC(F)(F)F

---

atom x y z
C1 -2.677 0.352 -1.057
O2 -1.636 -0.472 -0.506
C3 -0.403 -0.085 -0.803
O4 -0.132 0.888 -1.468
C5 0.663 -0.949 -0.157
C6 0.253 -2.344 -0.011
N7 -0.042 -3.453 0.129
C8 1.075 -0.363 1.210
C9 1.414 1.121 1.124
O10 2.333 1.404 0.088
H11 -2.569 1.374 -0.706
H12 -2.626 0.335 -2.142
H13 -3.603 -0.085 -0.706
H14 1.527 -0.909 -0.818
H15 1.944 -0.924 1.551
H16 0.272 -0.518 1.931
H17 1.880 1.428 2.059
H18 0.504 1.712 1.002
H19 1.823 1.487 -0.724

Bonds of each atom but hydrogen, with their lengths:
C1: O2 1.437, H11 1.086, H12 1.086, H13 1.082
O2: C1 1.437, C3 1.326
C3: O2 1.326, O4 1.209, C5 1.517
O4: C3 1.209
C5: C3 1.517, C6 1.461, C8 1.543, H14 1.089
C6: C5 1.461, N7 1.156
N7: C6 1.156
C8: C5 1.543, C9 1.525, H15 1.089, H16 1.090
C9: C8 1.525, O10 1.413, H17 1.089, H18 1.092
O10: C9 1.413, H19 0.962

Double bond: C3=O4
Triple bond: C6#N7

C5 [C@H]: H14, C6, C8 anticlockwise seen from C3

SMILES: COC(=O)[C@H](C#N)CCO

---

atom x y z
N1 -1.125 1.407 1.476
C2 -0.181 1.447 0.508
O3 -0.226 2.221 -0.438
C4 0.936 0.435 0.637
C5 0.684 -0.731 -0.328
N6 0.578 -0.358 -1.736
C7 -0.580 -1.491 0.098
O8 -0.870 -1.680 1.251
O9 -1.312 -1.930 -0.918
H10 -1.958 1.950 1.323
H11 -1.191 0.590 2.058
H12 1.011 0.048 1.651
H13 1.867 0.928 0.366
H14 1.497 -1.450 -0.219
H15 1.472 -0.428 -2.200
H16 0.266 0.605 -1.815
H17 -0.869 -1.565 -1.714

Bonds of each atom but hydrogen, with their lengths:
N1: C2 1.353, H10 1.006, H11 1.005
C2: N1 1.353, O3 1.223, C4 1.513
O3: C2 1.223
C4: C2 1.513, C5 1.534, H12 1.088, H13 1.088
C5: C4 1.534, N6 1.460, C7 1.535, H14 1.091
N6: C5 1.460, H15 1.010, H16 1.015
C7: C5 1.535, O8 1.204, O9 1.327
O8: C7 1.204
O9: C7 1.327, H17 0.981

Double bonds: C2=O3, C7=O8

C5 [C@H]: H14, N6, C7 anticlockwise seen from C4

SMILES: NC(=O)C[C@H](N)C(=O)O

---

atom x y z
C1 2.827 0.740 -1.042
C2 1.496 0.946 -0.338
C3 0.413 -0.029 -0.762
Cl4 0.033 0.185 -2.514
C5 -0.860 0.128 0.025
C6 -0.824 -0.262 1.523
C7 -2.247 -0.835 1.355
C8 -1.990 -0.905 -0.167
H9 3.199 -0.273 -0.881
H10 2.726 0.894 -2.115
H11 3.574 1.436 -0.667
H12 1.130 1.962 -0.501
H13 1.624 0.821 0.741
H14 0.776 -1.055 -0.681
H15 -1.244 1.143 -0.098
H16 -0.098 -1.058 1.696
H17 -0.666 0.529 2.254
H18 -3.003 -0.088 1.594
H19 -2.485 -1.760 1.874
H20 -2.802 -0.650 -0.842
H21 -1.577 -1.872 -0.456

Bonds of each atom but hydrogen, with their lengths:
C1: C2 1.520, H9 1.091, H10 1.089, H11 1.088
C2: C1 1.520, C3 1.518, H12 1.092, H13 1.094
C3: C2 1.518, Cl4 1.805, C5 1.505, H14 1.091
Cl4: C3 1.805
C5: C3 1.505, C6 1.548, C8 1.543, H15 1.092
C6: C5 1.548, C7 1.543, H16 1.091, H17 1.089
C7: C6 1.543, C8 1.545, H18 1.089, H19 1.087
C8: C5 1.543, C7 1.545, H20 1.086, H21 1.090

C3 [C@H]: H14, Cl4, C5 anticlockwise seen from C2

SMILES: CC[C@H](Cl)C1CCC1